**Reaction energies (calculated, isolated molecules, 298.15 K, ±4 kJ/mol)**

reaction: type | ΔH (kJ/mol)
- C#CCC(=O)c1cccc(C(C)C)c1 + C (methane) -> C#CCC(=O)c1cccc(C)c1 + CCC (propane): exchange of groups with methane | 17
- C#CCC(=O)c1cccc(C(C)C)c1 + ClCl (chlorine) -> C#CCC(=O)c1cccc(C(C)CCl)c1 + Cl (hydrogen chloride): chlorination of a saturated carbon | -119
- C#CCC(=O)c1cccc(C(C)C)c1 + C#N (hydrogen cyanide) -> C#CCC(O)(C#N)c1cccc(C(C)C)c1: addition of hydrogen cyanide to the carbonyl group | -39
- C#CCC(=O)c1cccc(C(C)C)c1 + ClCl (chlorine) -> C#CCC(=O)c1ccc(Cl)c(C(C)C)c1 + Cl (hydrogen chloride): chlorination of the aromatic ring | -121
- C#CCC(=O)c1cccc(C(C)C)c1 + ClCl (chlorine) -> C#CC(Cl)C(=O)c1cccc(C(C)C)c1 + Cl (hydrogen chloride): chlorination of a saturated carbon | -100
- C#CCC(=O)c1cccc(C(C)C)c1 + NO (hydroxylamine) -> C#CCC(=NO)c1cccc(C(C)C)c1 + O (water): oxime formation | -42
- C#CCC(=O)c1cccc(C(C)C)c1 + CN (methylamine) -> C#CCC(=NC)c1cccc(C(C)C)c1 + O (water): imine formation with methylamine | -1
- C#CCC(=O)c1cccc(C(C)C)c1 + [H][H] (hydrogen) -> C#CCC(O)c1cccc(C(C)C)c1: hydrogenation of the C=O bond | -62